Computed enthalpies of homolysis (gas phase, 298.15 K, machine-learned potential, ±0.6 kcal/mol)

O=C(Cc1ccco1)N=CCc1ccccc1:

bond: radicals formed | enthalpy of homolysis (kcal/mol)
- C-H: O=C(Cc1[c]cco1)N=CCc1ccccc1 + hydrogen atom ([H]) | 120.2
- C-H: O=C(Cc1cc[c]o1)N=CCc1ccccc1 + hydrogen atom ([H]) | 120.2
- C-H: O=C(Cc1c[c]co1)N=CCc1ccccc1 + hydrogen atom ([H]) | 119.9
- C-H: O=C(Cc1ccco1)N=CCc1[c]cccc1 + hydrogen atom ([H]) | 113.7
- C-H: O=C(Cc1ccco1)N=CCc1cc[c]cc1 + hydrogen atom ([H]) | 112.9
- C-H: O=C(Cc1ccco1)N=CCc1c[c]ccc1 + hydrogen atom ([H]) | 112.6
- C-C: [CH2]C(=O)N=CCc1ccccc1 + [c]1ccco1 | 108.1
- C-H: O=C(Cc1ccco1)N=[C]Cc1ccccc1 + hydrogen atom ([H]) | 99.0
- C-C: [CH2]C=NC(=O)Cc1ccco1 + phenyl radical ([c]1ccccc1) | 93.2
- C-C: [CH]=NC(=O)Cc1ccco1 + benzyl radical ([CH2]c1ccccc1) | 85.1
- C-H: O=C(Cc1ccco1)N=C[CH]c1ccccc1 + hydrogen atom ([H]) | 81.9
- C-H: O=C([CH]c1ccco1)N=CCc1ccccc1 + hydrogen atom ([H]) | 80.4
- C-N: O=[C]Cc1ccco1 + [N]=CCc1ccccc1 | 79.5
- C-C: O=[C]N=CCc1ccccc1 + [CH2]c1ccco1 | 58.1

O=C(O)CC1CCC(C(F)F)C1=O:

- C-F: O=C(O)CC1CCC([CH]F)C1=O + fluorine atom ([F]) | 121.0
- O-H: [O]C(=O)CC1CCC(C(F)F)C1=O + hydrogen atom ([H]) | 111.3
- C-O: O=[C]CC1CCC(C(F)F)C1=O + hydroxyl radical ([OH]) | 110.5
- C-H: O=C(O)CC1CCC([C](F)F)C1=O + hydrogen atom ([H]) | 102.8
- C-H: O=C(O)CC1[CH]CC(C(F)F)C1=O + hydrogen atom ([H]) | 100.6
- C-H: O=C(O)CC1C[CH]C(C(F)F)C1=O + hydrogen atom ([H]) | 99.4
- C-H: O=C(O)[CH]C1CCC(C(F)F)C1=O + hydrogen atom ([H]) | 95.5
- C-C: O=[C]O + [CH2]C1CCC(C(F)F)C1=O | 94.8
- C-H: O=C(O)CC1CC[C](C(F)F)C1=O + hydrogen atom ([H]) | 92.9
- C-H: O=C(O)C[C]1CCC(C(F)F)C1=O + hydrogen atom ([H]) | 89.3
- C-C: O=C(O)CC1CC[CH]C1=O + F[CH]F | 87.0
- C-C: [CH2]C(=O)O + O=C1[CH]CCC1C(F)F | 79.2

C#CC(Br)CCCC(=O)O:

- C-H: [C]#CC(Br)CCCC(=O)O + hydrogen atom ([H]) | 133.5
- C-C: [C]#C + O=C(O)CCC[CH]Br | 120.9
- O-H: C#CC(Br)CCCC([O])=O + hydrogen atom ([H]) | 110.0
- C-O: C#CC(Br)CCC[C]=O + hydroxyl radical ([OH]) | 109.8
- C-H: C#CC(Br)C[CH]CC(=O)O + hydrogen atom ([H]) | 100.6
- C-H: C#CC(Br)[CH]CCC(=O)O + hydrogen atom ([H]) | 97.2
- C-H: C#CC(Br)CC[CH]C(=O)O + hydrogen atom ([H]) | 94.3
- C-C: C#CC(Br)CC[CH2] + O=[C]O | 93.1
- C-C: C#CC([CH2])Br + [CH2]CC(=O)O | 88.5
- C-H: C#C[C](Br)CCCC(=O)O + hydrogen atom ([H]) | 87.0
- C-C: C#CC(Br)C[CH2] + [CH2]C(=O)O | 86.4
- C-C: C#C[CH]Br + [CH2]CCC(=O)O | 79.1
- C-Br: C#C[CH]CCCC(=O)O + bromine atom ([Br]) | 57.7